Distorted molecules, calculated positions (bohr) and forces (hartree/bohr, ±0.00018). Atoms in the order of the SMILES, hydrogens last

# CC(=O)N/C=C/C=C\C=C\c1ccncc1

Energy above the relaxed shape: 0.4120 hartree

atom x y z Fx Fy Fz
C1 -9.839 -5.887 0.176 -0.1575 -0.1889 -0.0657
C2 -8.722 -4.388 -1.503 -0.1049 -0.0334 -0.1977
O3 -9.523 -4.364 -3.758 0.0035 0.0135 0.0231
N4 -6.699 -3.423 -0.948 0.1452 0.0477 0.1056
C5 -5.284 -2.128 -2.595 0.1860 0.0622 0.2406
C6 -3.044 -0.727 -2.005 -0.1507 0.0381 -0.2521
C7 -1.399 0.652 -3.805 -0.1163 -0.0609 -0.0843
C8 0.825 1.626 -3.553 -0.0108 -0.0362 0.0689
C9 2.287 1.703 -1.438 0.0530 0.0558 0.0760
C10 4.386 3.291 -0.981 -0.0650 -0.0966 0.0468
C11 5.885 3.103 1.324 0.0534 0.0587 -0.0437
C12 5.305 2.418 3.649 -0.1314 -0.1238 0.0486
C13 6.806 2.352 5.737 -0.1824 -0.0694 0.0422
N14 8.876 3.157 5.607 0.2002 0.0561 0.1112
C15 9.808 4.307 3.802 -0.0432 0.0114 -0.1741
C16 8.332 4.211 1.343 0.0343 0.0204 0.0285
H17 -12.181 -5.877 0.172 0.0623 -0.0022 -0.0160
H18 -9.644 -5.371 1.780 0.0367 0.0647 0.2132
H19 -9.283 -8.106 0.233 -0.0098 0.0544 -0.0128
H20 -6.084 -3.919 0.858 0.0030 0.0188 -0.0246
H21 -5.860 -2.049 -4.114 -0.1127 0.0153 -0.2735
H22 -2.280 -1.254 -0.665 0.1319 -0.0765 0.2549
H23 -2.140 0.539 -6.163 0.0151 0.0103 0.0761
H24 1.378 2.586 -4.939 0.0540 0.0724 -0.1206
H25 1.453 1.077 0.288 -0.0026 -0.0175 0.0100
H26 5.317 4.010 -2.419 0.0403 0.0418 -0.0709
H27 3.532 0.746 3.925 0.0378 0.0611 -0.0089
H28 6.083 1.752 7.661 0.0029 -0.0032 -0.0280
H29 11.561 5.127 3.532 0.0385 0.0117 0.0151
H30 9.237 5.046 -0.357 -0.0108 -0.0058 0.0122

# CN(C)N(C(=O)O)S(C)(=O)=O

Energy above the relaxed shape: 0.3792 hartree

atom x y z Fx Fy Fz
C1 -1.338 3.104 -1.291 -0.1698 -0.1190 -0.0255
N2 -0.331 0.177 -1.660 -0.0082 0.1849 -0.0141
C3 1.333 0.736 -3.812 0.1524 -0.0989 0.0953
N4 0.709 0.278 0.750 -0.0011 -0.1116 0.0541
C5 2.773 1.400 1.912 0.0317 0.0425 -0.0403
O6 3.785 3.356 0.961 -0.0327 -0.0682 0.0406
O7 3.546 0.339 4.128 0.0867 0.5760 -0.1162
S8 -0.458 -2.957 1.486 0.1352 0.0420 -0.2369
C9 -3.432 -2.547 1.821 -0.0500 0.0154 0.0661
O10 0.708 -4.369 -0.816 -0.0707 0.0348 0.0848
O11 0.533 -3.347 3.723 0.0856 -0.0669 0.2123
H12 -0.716 4.715 -0.867 0.1176 0.1152 0.0303
H13 -2.479 3.697 -2.940 -0.0026 -0.0167 0.0009
H14 -2.746 3.287 0.491 0.0154 -0.0266 -0.0385
H15 0.334 0.685 -5.338 -0.0622 0.0251 -0.0938
H16 3.224 1.938 -3.439 -0.0586 -0.0145 -0.0118
H17 2.263 -1.384 -4.076 -0.0113 0.0467 0.0038
H18 3.351 -1.001 4.378 -0.0930 -0.5452 0.0890
H19 -3.994 -4.433 2.123 -0.0263 -0.0190 0.0063
H20 -3.763 -1.880 0.134 -0.0496 0.0314 -0.0953
H21 -3.936 -1.040 3.251 0.0115 -0.0273 -0.0112

# CS(=O)(=O)OCN

Energy above the relaxed shape: 0.0267 hartree

atom x y z Fx Fy Fz
C1 2.930 -2.937 -0.681 0.0883 -0.0652 0.0125
S2 1.561 -0.321 -1.731 -0.0689 -0.0321 0.0207
O3 0.131 -0.931 -3.886 -0.0104 0.0016 -0.0304
O4 3.167 1.725 -1.699 0.0442 0.0549 -0.0016
O5 -0.378 -0.181 0.585 -0.0106 0.0315 -0.0074
C6 -2.140 2.085 0.363 0.0288 0.0121 0.0708
N7 -3.645 2.324 2.667 -0.0117 -0.0213 -0.0625
H8 3.997 -2.602 1.106 -0.0132 0.0036 -0.0112
H9 1.679 -4.545 -0.353 -0.0027 0.0090 -0.0068
H10 4.582 -3.584 -2.035 -0.0384 0.0152 0.0193
H11 -0.984 3.806 0.169 -0.0011 -0.0114 -0.0006
H12 -3.251 1.824 -1.200 -0.0283 -0.0099 -0.0365
H13 -2.569 2.617 4.150 0.0103 -0.0037 0.0216
H14 -4.828 0.775 2.742 0.0136 0.0157 0.0123

# C#CCOC(=S)Cc1ccncc1

Energy above the relaxed shape: 0.0080 hartree

atom x y z Fx Fy Fz
C1 -8.126 1.363 2.263 0.0192 -0.0189 -0.0096
C2 -6.593 -0.213 1.599 -0.0166 0.0214 0.0068
C3 -4.806 -2.129 0.798 -0.0047 0.0010 0.0119
O4 -2.331 -1.384 1.667 -0.0137 -0.0032 -0.0083
C5 -0.472 -2.945 1.061 0.0204 0.0092 0.0103
S6 -0.656 -5.625 -0.385 -0.0034 -0.0070 -0.0053
C7 2.002 -1.762 1.960 -0.0060 -0.0111 -0.0045
C8 2.865 0.149 0.073 -0.0278 0.0382 0.0136
C9 4.500 -0.414 -1.853 0.0139 -0.0135 -0.0092
C10 5.212 1.417 -3.539 -0.0027 0.0361 -0.0274
N11 4.285 3.858 -3.511 0.0245 -0.0376 -0.0095
C12 2.671 4.356 -1.692 -0.0195 0.0278 0.0107
C13 1.861 2.646 0.147 0.0127 -0.0173 -0.0058
H14 -9.434 2.781 2.762 -0.0042 0.0035 0.0024
H15 -5.313 -3.916 1.671 0.0024 -0.0039 -0.0004
H16 -4.836 -2.384 -1.227 0.0040 0.0006 -0.0056
H17 1.619 -0.875 3.784 0.0048 -0.0022 -0.0011
H18 3.412 -3.251 2.063 -0.0014 0.0000 0.0063
H19 5.255 -2.291 -2.137 -0.0006 -0.0019 0.0048
H20 6.488 0.976 -5.147 -0.0095 0.0041 0.0161
H21 1.928 6.344 -1.716 0.0058 -0.0221 0.0035
H22 0.488 3.239 1.545 0.0025 -0.0032 0.0002

# COc1ccc(/C=C/C=C/C=O)cc1

Energy above the relaxed shape: 0.2392 hartree

atom x y z Fx Fy Fz
C1 5.924 4.098 -6.855 -0.1490 0.0631 -0.0858
O2 3.628 4.998 -5.467 0.0317 -0.0121 -0.0226
C3 2.629 3.203 -3.992 0.0415 -0.0015 0.0245
C4 0.910 4.005 -2.290 -0.1187 0.0358 0.0298
C5 -0.571 2.290 -0.611 -0.0141 0.1448 -0.0178
C6 0.372 0.074 -0.334 0.0226 -0.1825 0.0179
C7 -0.912 -2.136 1.281 0.0242 0.0845 0.0076
C8 -2.570 -1.508 3.101 -0.0495 0.0225 -0.0081
C9 -3.800 -3.367 4.641 0.2559 -0.0939 -0.2068
C10 -5.278 -3.176 6.258 -0.2117 0.0540 0.2045
C11 -6.142 -5.368 7.858 0.0789 0.1399 -0.1249
O12 -7.701 -4.997 9.200 -0.1722 0.0076 0.1606
C13 2.377 -0.885 -1.825 0.0598 0.0199 -0.0543
C14 3.798 0.888 -3.641 -0.1446 -0.0272 0.1172
H15 6.183 5.808 -7.865 0.0190 0.0173 -0.0103
H16 5.225 2.888 -8.389 0.0128 -0.0145 0.0151
H17 7.351 3.734 -5.814 0.0941 -0.0386 0.0751
H18 -0.032 5.995 -2.696 0.0266 -0.0415 0.0131
H19 -2.248 2.993 0.619 0.0340 -0.0096 -0.0289
H20 0.207 -3.751 1.702 0.0029 -0.0200 -0.0136
H21 -3.681 0.315 3.402 0.0268 -0.0137 -0.0174
H22 -2.754 -5.339 4.401 -0.0238 0.0316 0.0031
H23 -6.224 -1.280 6.546 0.0061 -0.0246 0.0063
H24 -5.195 -6.832 7.497 0.0768 -0.1410 -0.0222
H25 3.030 -3.003 -1.878 -0.0164 0.0468 0.0093
H26 5.035 0.283 -4.811 0.0863 -0.0470 -0.0712

# C=C(C)[C@H](C#N)Cc1ccc(C(F)(F)F)cc1

Energy above the relaxed shape: 0.0630 hartree

atom x y z Fx Fy Fz
C1 -1.535 4.548 -1.767 -0.0531 -0.0594 -0.0235
C2 -3.305 2.614 -2.154 0.0586 0.0362 0.0468
C3 -4.083 1.564 -4.582 0.0338 0.0366 -0.0573
C4 -4.362 1.270 0.121 -0.0011 -0.0084 -0.0263
C5 -4.005 2.658 2.383 -0.0064 0.0254 0.0520
N6 -3.739 3.624 4.350 -0.0011 -0.0093 -0.0240
C7 -3.410 -1.385 0.525 0.0256 -0.0450 -0.0611
C8 -0.635 -1.720 0.787 0.0506 0.0245 0.0385
C9 1.065 -2.108 -1.159 0.0071 0.0039 -0.0224
C10 3.762 -2.050 -0.920 -0.0512 -0.0053 0.0539
C11 4.768 -1.785 1.529 -0.0662 -0.0030 -0.0557
C12 7.421 -1.843 1.873 0.0116 0.0241 -0.0092
F13 8.006 -3.228 3.766 0.0231 -0.0449 0.0425
F14 8.736 -2.452 -0.121 0.0132 -0.0299 -0.0304
F15 8.224 0.422 2.384 0.0175 0.0577 0.0208
C16 3.113 -1.308 3.530 0.0308 -0.0055 -0.0225
C17 0.620 -1.219 3.172 -0.0903 -0.0095 0.0215
H18 -0.882 5.254 -3.511 0.0158 0.0175 -0.0106
H19 -0.883 5.167 0.047 -0.0008 0.0030 0.0030
H20 -3.135 2.829 -6.222 -0.0233 -0.0323 0.0350
H21 -3.578 -0.405 -4.941 0.0020 0.0024 0.0045
H22 -6.074 1.753 -4.762 -0.0200 -0.0006 -0.0058
H23 -6.296 0.881 -0.357 -0.0197 0.0105 0.0095
H24 -4.330 -2.315 2.012 -0.0168 -0.0074 0.0240
H25 -3.852 -2.561 -1.249 -0.0026 0.0184 0.0233
H26 0.310 -2.384 -3.059 0.0022 -0.0008 0.0031
H27 4.800 -2.482 -2.519 0.0243 -0.0037 -0.0250
H28 3.874 -0.984 5.306 0.0117 0.0038 0.0321
H29 -0.655 -1.003 4.961 0.0246 0.0012 -0.0368

# C#CCCC(=O)OC(=O)CS

Energy above the relaxed shape: 0.0430 hartree

atom x y z Fx Fy Fz
C1 -2.089 8.222 1.010 -0.0614 0.0882 0.0243
C2 -0.809 6.410 0.500 0.0014 -0.0018 -0.0004
C3 0.699 4.171 -0.073 0.0002 -0.0002 -0.0004
C4 -0.395 1.825 1.185 -0.0004 -0.0003 0.0004
C5 1.120 -0.488 0.587 0.0005 -0.0005 0.0001
O6 2.929 -0.594 -0.770 -0.0004 0.0000 0.0001
O7 0.204 -2.523 1.902 0.0001 0.0004 -0.0004
C8 0.730 -4.973 1.143 -0.0002 0.0000 0.0003
O9 0.846 -6.576 2.720 0.0001 -0.0002 0.0000
C10 0.899 -5.494 -1.656 -0.0003 0.0007 0.0002
S11 -1.603 -4.057 -3.491 0.0000 0.0000 0.0000
H12 -3.539 10.311 1.582 0.0597 -0.0859 -0.0236
H13 2.639 4.459 0.555 0.0002 0.0000 0.0001
H14 0.780 3.887 -2.110 0.0000 0.0000 -0.0002
H15 -2.328 1.476 0.559 0.0002 0.0001 0.0000
H16 -0.478 2.037 3.233 0.0001 0.0000 -0.0001
H17 2.643 -4.705 -2.395 0.0003 0.0000 -0.0001
H18 0.912 -7.529 -1.886 0.0000 -0.0006 -0.0001
H19 -3.497 -5.376 -2.458 0.0000 0.0000 -0.0001

# C[S@](=O)[C@@H]1O[C@H]1c1ccncc1

Energy above the relaxed shape: 0.0494 hartree

atom x y z Fx Fy Fz
C1 1.037 0.848 6.279 0.0759 -0.0164 -0.0287
S2 1.898 3.557 4.361 0.0146 0.0017 0.0195
O3 -0.398 5.106 4.310 -0.0127 0.0120 -0.0074
C4 2.142 1.950 1.371 -0.0383 -0.0247 0.0410
O5 2.190 3.402 -0.657 0.0090 0.0455 -0.0508
C6 -0.144 2.146 -0.295 0.0224 -0.0435 -0.0022
C7 -0.663 -0.059 -1.984 -0.0448 0.0062 0.0062
C8 -3.115 -1.152 -2.145 0.0100 -0.0031 0.0315
C9 -3.452 -3.359 -3.732 0.0431 0.0998 0.0451
N10 -1.712 -4.031 -5.294 0.0419 -0.0323 -0.0398
C11 0.645 -2.970 -5.299 -0.0650 0.0256 0.0652
C12 1.151 -1.028 -3.511 0.0134 -0.0352 -0.0530
H13 -0.456 -0.024 5.242 -0.0197 -0.0066 0.0107
H14 2.840 -0.444 6.124 -0.0346 0.0190 0.0055
H15 0.980 1.531 8.199 -0.0157 -0.0025 0.0018
H16 3.182 0.235 1.355 0.0133 -0.0148 0.0020
H17 -1.692 3.221 0.303 -0.0166 0.0198 0.0094
H18 -4.544 -0.438 -0.667 0.0166 -0.0154 -0.0322
H19 -5.233 -4.008 -3.687 -0.0576 -0.0396 -0.0094
H20 2.008 -3.693 -6.511 0.0193 -0.0103 -0.0216
H21 2.953 -0.236 -3.690 0.0253 0.0147 0.0072